## Tautomeric equilibria (computed, isolated molecules, 298.15 K, machine-learned potential, ±0.5 kcal/mol)

| tautomer A | tautomer B | ΔH (A to B) (kcal/mol) | ΔG (A to B) (kcal/mol) |
| --- | --- | --- | --- |
| C#CC1C=C(O)N(SC)C1 | C#CC1CC(=O)N(SC)C1 | -24.2 | -24.3 |
| C#CC1C=C(O)N(c2ccccc2)C1 | C#CC1CC(=O)N(c2ccccc2)C1 | -28.6 | -28.3 |
| C#CC1CN=C(O)C1 | C#CC1CNC(=O)C1 | -11.0 | -11.1 |
| C#CC1C=C(O)NC1 | C#CC1CNC(=O)C1 | -26.5 | -26.5 |
| C#CN1CC(C(=N)O)CC1=O | C#CN1CC(C(N)=O)CC1=O | -11.9 | -12.6 |
| C#CN1CC(=C(N)O)CC1=O | C#CN1CC(C(N)=O)CC1=O | -22.0 | -22.1 |
| C#CN1CC(C(N)=O)C=C1O | C#CN1CC(C(N)=O)CC1=O | -21.9 | -22.3 |
| C#CN1CC(C(=N)O)C=C1O | C#CN1CC(C(N)=O)CC1=O | -33.5 | -34.1 |
| C#CN1CC(C2CC2)C=C1O | C#CN1CC(C2CC2)CC1=O | -23.8 | -23.8 |
| C#CN1CC(C=C)C=C1O | C#CN1CC(C=C)CC1=O | -23.8 | -23.7 |